## Calculated enthalpies of homolysis of C=Cc1ccnc(F)c1 (gas phase, 298.15 K, from a machine-learned potential, ±0.5 kcal/mol)

bond: radicals formed | enthalpy of homolysis (kcal/mol)
C-F: C=Cc1c[c]ncc1 + [F] | 126.4
C-C: [CH]=C + Fc1c[c]ccn1 | 116.2
C-H: C=Cc1[c]cnc(F)c1 + [H] | 115.0
C-H: C=Cc1[c]c(F)ncc1 + [H] | 114.6
C-H: [CH]=Cc1ccnc(F)c1 + [H] | 111.2
C-H: C=Cc1c[c]nc(F)c1 + [H] | 108.8
C-H: C=[C]c1ccnc(F)c1 + [H] | 104.0